Tautomers (computed, gas phase, 298.15 K, from a machine-learned potential, ±1.2 kJ/mol):

| tautomer A | tautomer B | ΔH (A to B) (kJ/mol) | ΔG (A to B) (kJ/mol) |
| --- | --- | --- | --- |
| CNC(=O)CBr | CNC(O)=CBr | 95.1 | 99.7 |
| CNC(=O)CBr | CN=C(O)CBr | 62.6 | 63.8 |